# Conformers (computed, gas phase, atoms numbered as in the SMILES, hydrogens last, from a machine-learned potential, ±0.1 kcal/mol)

## CP(C)[C@H]1CS[C@@H]2N[C@@H]21

| conformer | shape | relative energy (kcal/mol) |
| --- | --- | --- |
| 1 | C1-P2-C4-C5 171° | 0.00 |
| 2 | C1-P2-C4-C5 73° | 0.33 |
| 3 | C1-P2-C4-C5 -44° | 0.36 |
| 4 | C1-P2-C4-C5 166° | 1.27 |
| 5 | C1-P2-C4-C5 -77° | 2.26 |

## CP(C)[C@H]1CSC[C@H](C#N)[C@H](N[C@H]2CCCCN2)C1

| conformer | shape | relative energy (kcal/mol) |
| --- | --- | --- |
| 1 | C1-P2-C4-C5 -77°; C8-C11-N12-C13 162°; C11-N12-C13-C14 165°; N12 on C13 equatorial | 0.00 |
| 2 | C1-P2-C4-C5 168°; C8-C11-N12-C13 170°; C11-N12-C13-C14 176°; N12 on C13 equatorial | 0.05 |
| 3 | C1-P2-C4-C5 59°; C8-C11-N12-C13 85°; C11-N12-C13-C14 72°; N12 on C13 equatorial | 2.58 |
| 4 | C1-P2-C4-C5 -69°; C8-C11-N12-C13 86°; C11-N12-C13-C14 73°; N12 on C13 equatorial | 2.83 |
| 5 | C1-P2-C4-C5 177°; C8-C11-N12-C13 167°; C11-N12-C13-C14 -50°; N12 on C13 equatorial | 3.93 |

## CP(C)[C@H]1CSC[C@H](C#N)[C@H](N[C@@H]2CCCCN2)C1

| conformer | shape | relative energy (kcal/mol) |
| --- | --- | --- |
| 1 | C1-P2-C4-C5 -41°; C8-C11-N12-C13 168°; C11-N12-C13-C14 -59°; N12 on C13 equatorial | 0.00 |
| 2 | C1-P2-C4-C5 -43°; C8-C11-N12-C13 102°; C11-N12-C13-C14 -68°; N12 on C13 equatorial | 0.95 |
| 3 | C1-P2-C4-C5 78°; C8-C11-N12-C13 -47°; C11-N12-C13-C14 -74°; N12 on C13 equatorial | 2.89 |
| 4 | C1-P2-C4-C5 -40°; C8-C11-N12-C13 71°; C11-N12-C13-C14 -102°; N12 on C13 equatorial | 3.21 |
| 5 | C1-P2-C4-C5 -68°; C8-C11-N12-C13 60°; C11-N12-C13-C14 -173° | 3.47 |

## CP(C)[C@H]1CSC[C@H](C#N)[C@@H](N[C@@H]2CCCCN2)C1

| conformer | shape | relative energy (kcal/mol) |
| --- | --- | --- |
| 1 | C1-P2-C4-C5 163°; C8-C11-N12-C13 -67°; C11-N12-C13-C14 -59°; N12 on C13 equatorial | 0.00 |
| 2 | C1-P2-C4-C5 -87°; C8-C11-N12-C13 -138°; C11-N12-C13-C14 -63°; N12 on C13 equatorial | 0.16 |
| 3 | C1-P2-C4-C5 -83°; C8-C11-N12-C13 -159°; C11-N12-C13-C14 38°; N12 on C13 equatorial | 0.18 |
| 4 | C1-P2-C4-C5 67°; C8-C11-N12-C13 -75°; C11-N12-C13-C14 -144°; N12 on C13 equatorial | 0.60 |
| 5 | C1-P2-C4-C5 41°; C8-C11-N12-C13 -151°; C11-N12-C13-C14 -155°; N12 on C13 equatorial | 1.10 |

## CP(C)[C@H]1CSC[C@@H](C#N)[C@H](N[C@H]2CCCCN2)C1

| conformer | shape | relative energy (kcal/mol) |
| --- | --- | --- |
| 1 | C1-P2-C4-C5 75°; C8-C11-N12-C13 164°; C11-N12-C13-C14 176°; N12 on C13 equatorial | 0.00 |
| 2 | C1-P2-C4-C5 -43°; C8-C11-N12-C13 172°; C11-N12-C13-C14 -168°; N12 on C13 equatorial | 0.21 |
| 3 | C1-P2-C4-C5 166°; C8-C11-N12-C13 69°; C11-N12-C13-C14 61°; N12 on C13 equatorial | 1.02 |
| 4 | C1-P2-C4-C5 -86°; C8-C11-N12-C13 155°; C11-N12-C13-C14 -59°; N12 on C13 equatorial | 1.27 |
| 5 | C1-P2-C4-C5 60°; C8-C11-N12-C13 67°; C11-N12-C13-C14 61°; N12 on C13 equatorial | 1.61 |

## CP(C)[C@H]1CSC[C@H](Cl)C[C@H]2OCOC[C@H]21

| conformer | shape | relative energy (kcal/mol) |
| --- | --- | --- |
| 1 | C1-P2-C4-C5 174° | 0.00 |
| 2 | C1-P2-C4-C5 62° | 1.22 |
| 3 | C1-P2-C4-C5 -50° | 2.20 |
| 4 | C1-P2-C4-C5 -168° | 3.03 |
| 5 | C1-P2-C4-C5 59° | 3.11 |